Vibrations, calculated (gas phase, harmonic)

C#CC/C=C\C1CCC1, C9H12:

Frequencies (harmonic, cm-1): 22, 40, 116, 142, 218, 239, 320, 371, 436, 510, 572, 640, 644, 650, 742, 788, 795, 913, 929, 938, 950, 959, 980, 1004, 1035, 1040, 1108, 1167, 1204, 1228, 1250, 1255, 1257, 1271, 1283, 1295, 1316, 1354, 1449, 1475, 1482, 1492, 1517, 1712, 2176, 3039, 3055, 3059, 3069, 3077, 3106, 3117, 3121, 3128, 3135, 3168, 3467
Zero-point energy: 114.1 kcal/mol
Entropy at 298.15 K (vibrations below 60 cm^-1 counted as 60): 402.0 J/(mol K)
Rotational constants (GHz): 4.327, 0.674, 0.642

C#CC/C=C/[C@H]1CO1, C7H8O:

Frequencies (harmonic, cm-1): 54, 115, 131, 194, 198, 324, 330, 427, 557, 645, 653, 686, 782, 802, 884, 896, 963, 977, 1003, 1041, 1088, 1103, 1164, 1177, 1241, 1274, 1293, 1329, 1365, 1432, 1473, 1524, 1727, 2178, 3035, 3065, 3110, 3130, 3168, 3174, 3210, 3463
Zero-point energy: 80.6 kcal/mol
Entropy at 298.15 K (vibrations below 60 cm^-1 counted as 60): 376.4 J/(mol K)
Rotational constants (GHz): 6.051, 0.944, 0.865

C#CC/C=C\Cl, C5H5Cl:

Frequencies (harmonic, cm-1): 29, 149, 206, 316, 375, 514, 578, 647, 657, 712, 770, 923, 955, 973, 1056, 1210, 1264, 1317, 1376, 1475, 1683, 2180, 3042, 3108, 3182, 3232, 3465
Zero-point energy: 50.6 kcal/mol
Entropy at 298.15 K (vibrations below 60 cm^-1 counted as 60): 342.8 J/(mol K)
Rotational constants (GHz): 8.719, 1.236, 1.161

C#CC/C=C/N, C5H7N:

Frequencies (harmonic, cm-1): 127, 132, 230, 290, 326, 354, 434, 640, 650, 652, 674, 787, 874, 957, 978, 1024, 1118, 1225, 1239, 1339, 1346, 1382, 1485, 1658, 1744, 2177, 3027, 3055, 3152, 3187, 3464, 3562, 3666
Zero-point energy: 67.1 kcal/mol
Entropy at 298.15 K (vibrations below 60 cm^-1 counted as 60): 338.7 J/(mol K)
Rotational constants (GHz): 7.967, 1.987, 1.609

C#CC/C=C\N, C5H7N:

Frequencies (harmonic, cm-1): 68, 151, 235, 314, 327, 436, 536, 637, 645, 649, 691, 716, 885, 937, 958, 1006, 1100, 1186, 1258, 1319, 1338, 1432, 1475, 1670, 1721, 2168, 3023, 3096, 3188, 3220, 3463, 3553, 3669
Zero-point energy: 67.3 kcal/mol
Entropy at 298.15 K (vibrations below 60 cm^-1 counted as 60): 338.9 J/(mol K)
Rotational constants (GHz): 5.875, 2.737, 2.052

C#CC/C=C\N(C)C, C7H11N:

Frequencies (harmonic, cm-1): 57, 66, 144, 188, 214, 232, 291, 329, 343, 407, 434, 572, 643, 646, 650, 758, 854, 921, 954, 972, 1030, 1076, 1092, 1126, 1181, 1209, 1262, 1272, 1324, 1342, 1431, 1447, 1480, 1481, 1497, 1506, 1509, 1523, 1708, 2171, 2961, 2969, 3042, 3085, 3087, 3089, 3112, 3135, 3152, 3194, 3462
Zero-point energy: 102.4 kcal/mol
Entropy at 298.15 K (vibrations below 60 cm^-1 counted as 60): 397.0 J/(mol K)
Rotational constants (GHz): 4.265, 1.134, 0.974